# Bonds broken and formed (calculated, gas phase, 298.15 K, bond dissociation enthalpies in kJ/mol, ±2 kJ/mol)

O=C(NCC1CC1)NCC1CC1 + ClCl → ClC1CC1 + O=C(NCCl)NCC1CC1
Broken: C-C in O=C(NCC1CC1)NCC1CC1 385, Cl-Cl in ClCl 242
Formed: C-Cl in ClC1CC1 384, C-Cl in O=C(NCCl)NCC1CC1 333
ΔH = 627 - 717 = -90 kJ/mol

O=C(NCCl)NCC1CC1 + Cl → O=C(NCCl)NC(Cl)C1CC1 + [H][H]
Broken: C-H in O=C(NCCl)NCC1CC1 392, Cl-H in Cl 431
Formed: C-Cl in O=C(NCCl)NC(Cl)C1CC1 333, H-H in [H][H] 435
ΔH = 823 - 768 = 55 kJ/mol